Computed conformers (isolated molecules, atoms numbered as in the SMILES, hydrogens last, from a machine-learned potential, ±0.1 kcal/mol):

CN(C)[C@@H]1[C@@H](C(F)F)[C@H](C[C@@H]2CNCS[C@@H]2S(N)(=O)=O)CC[C@@H]1N

conformer: shape | ΔE (kcal/mol)
- 1: C1-N2-C4-C5 28°; C4-C5-C6-F7 88°; C5-C9-C10-C11 177°; C9-C10-C11-C12 -50°; S15-C16-S17-N18 -45°; N2 on C4 equatorial; C6 on C5 equatorial; C10 on C9 equatorial; N24 on C23 axial; C10 on C11 axial; S17 on C16 equatorial | 0.00
- 2: C1-N2-C4-C5 59°; C4-C5-C6-F7 62°; C5-C9-C10-C11 155°; C9-C10-C11-C12 -81°; S15-C16-S17-N18 172° | 3.27
- 3: C1-N2-C4-C5 13°; C4-C5-C6-F7 -129°; C5-C9-C10-C11 180°; C9-C10-C11-C12 -50°; S15-C16-S17-N18 -45°; N2 on C4 equatorial; C6 on C5 equatorial; C10 on C9 equatorial; N24 on C23 axial; C10 on C11 axial; S17 on C16 equatorial | 3.35
- 4: C1-N2-C4-C5 -166°; C4-C5-C6-F7 46°; C5-C9-C10-C11 157°; C9-C10-C11-C12 -79°; S15-C16-S17-N18 51° | 5.20
- 5: C1-N2-C4-C5 -168°; C4-C5-C6-F7 -173°; C5-C9-C10-C11 -61°; C9-C10-C11-C12 -93°; S15-C16-S17-N18 59° | 5.68

CN(C)[C@@H]1[C@@H](/C=N\O)N(C(=O)Nc2ccn[nH]2)C[C@@H]1N

- 1: C1-N2-C4-C5 -78°; C4-C5-C6-N7 -133°; C6-N7-O8-H30 -179°; C5-N9-C10-O11 -171°; N9-C10-N12-C13 179°; hydrogen bond N12-H···O8 2.03 Å; hydrogen bond N17-H···O11 2.05 Å | 0.00
- 2: C1-N2-C4-C5 -178°; C4-C5-C6-N7 65°; C6-N7-O8-H30 180°; C5-N9-C10-O11 -10°; N9-C10-N12-C13 178°; hydrogen bond N17-H···O11 2.05 Å | 0.97
- 3: C1-N2-C4-C5 -142°; C4-C5-C6-N7 -137°; C6-N7-O8-H30 -180°; C5-N9-C10-O11 -170°; N9-C10-N12-C13 178°; hydrogen bond N12-H···O8 2.00 Å; hydrogen bond N17-H···O11 2.05 Å | 1.08
- 4: C1-N2-C4-C5 -176°; C4-C5-C6-N7 -122°; C6-N7-O8-H30 -174°; C5-N9-C10-O11 5°; N9-C10-N12-C13 -178°; hydrogen bond N17-H···O11 2.05 Å; hydrogen bond N20-H···N2 2.27 Å | 1.36
- 5: C1-N2-C4-C5 -135°; C4-C5-C6-N7 -136°; C6-N7-O8-H30 -179°; C5-N9-C10-O11 -170°; N9-C10-N12-C13 177°; hydrogen bond N12-H···O8 2.02 Å; hydrogen bond N17-H···O11 2.05 Å | 1.82

CN(C)[C@@H]1[C@H](N)CN(C(=O)Nc2ccn[nH]2)[C@@H]1/C=N/O

- 1: C1-N2-C4-C5 -61°; C4-C5-N6-H29 52°; C7-N8-C9-O10 -3°; N8-C9-N11-C12 -180°; C9-N11-C12-C13 -180°; hydrogen bond N11-H···N19 2.23 Å; hydrogen bond N16-H···O10 2.05 Å | 0.00
- 2: C1-N2-C4-C5 -50°; C4-C5-N6-H29 174°; C7-N8-C9-O10 -10°; N8-C9-N11-C12 177°; C9-N11-C12-C13 -178°; hydrogen bond N11-H···N19 2.12 Å; hydrogen bond N16-H···O10 2.06 Å | 2.94
- 3: C1-N2-C4-C5 -60°; C4-C5-N6-H29 53°; C7-N8-C9-O10 -3°; N8-C9-N11-C12 176°; C9-N11-C12-C13 3°; hydrogen bond N11-H···N19 2.20 Å | 4.89
- 4: C1-N2-C4-C5 -57°; C4-C5-N6-H29 -88°; C7-N8-C9-O10 -9°; N8-C9-N11-C12 175°; C9-N11-C12-C13 -4°; hydrogen bond N11-H···N19 2.14 Å | 6.62
- 5: C1-N2-C4-C5 48°; C4-C5-N6-H29 166°; C7-N8-C9-O10 -18°; N8-C9-N11-C12 175°; C9-N11-C12-C13 -175°; hydrogen bond N11-H···N19 2.14 Å; hydrogen bond N16-H···O10 2.05 Å | 6.89

CN(C)[C@@H]1[C@H](N)CN(C(=O)Nc2ccn[nH]2)[C@@H]1/C=N\O

- 1: C1-N2-C4-C5 177°; C4-C5-N6-H29 52°; C7-N8-C9-O10 -4°; N8-C9-N11-C12 179°; C9-N11-C12-C13 -179°; hydrogen bond N11-H···O20 2.03 Å; hydrogen bond N16-H···O10 2.05 Å | 0.00
- 2: C1-N2-C4-C5 -173°; C4-C5-N6-H29 170°; C7-N8-C9-O10 -12°; N8-C9-N11-C12 178°; C9-N11-C12-C13 180°; hydrogen bond N11-H···O20 1.96 Å; hydrogen bond N16-H···O10 2.05 Å | 3.51
- 3: C1-N2-C4-C5 50°; C4-C5-N6-H29 77°; C7-N8-C9-O10 -5°; N8-C9-N11-C12 179°; C9-N11-C12-C13 178°; hydrogen bond N11-H···O20 2.06 Å; hydrogen bond N16-H···O10 2.05 Å | 7.08

CN(C)[C@H]1[C@@H](/C=N/O)N(C(=O)Nc2ccn[nH]2)C[C@@H]1N

- 1: C1-N2-C4-C5 -170°; C4-C5-C6-N7 -140°; C6-N7-O8-H30 -179°; C5-N9-C10-O11 -163°; N9-C10-N12-C13 179°; hydrogen bond N12-H···N7 2.20 Å; hydrogen bond N17-H···O11 2.05 Å | 0.00
- 2: C1-N2-C4-C5 -77°; C4-C5-C6-N7 -133°; C6-N7-O8-H30 180°; C5-N9-C10-O11 -166°; N9-C10-N12-C13 179°; hydrogen bond N17-H···O11 2.05 Å | 3.17
- 3: C1-N2-C4-C5 164°; C4-C5-C6-N7 137°; C6-N7-O8-H30 178°; C5-N9-C10-O11 -149°; N9-C10-N12-C13 179°; hydrogen bond N12-H···N7 2.05 Å; hydrogen bond N17-H···O11 2.05 Å | 3.73
- 4: C1-N2-C4-C5 68°; C4-C5-C6-N7 -122°; C6-N7-O8-H30 176°; C5-N9-C10-O11 6°; N9-C10-N12-C13 -177°; hydrogen bond N17-H···O11 2.05 Å | 3.96
- 5: C1-N2-C4-C5 140°; C4-C5-C6-N7 127°; C6-N7-O8-H30 180°; C5-N9-C10-O11 -153°; N9-C10-N12-C13 179°; hydrogen bond N12-H···N7 2.25 Å; hydrogen bond N17-H···O11 2.05 Å | 4.43

CN(C)[C@@H]1[C@@H](N)N[C@@]2(N)C[C@@H]12

- 1: C1-N2-C4-C5 66°; C4-C5-N6-H20 37°; N7-C8-N9-H23 74° | 0.00
- 2: C1-N2-C4-C5 -70°; C4-C5-N6-H20 -177°; N7-C8-N9-H23 -42° | 0.37
- 3: C1-N2-C4-C5 72°; C4-C5-N6-H20 -50°; N7-C8-N9-H23 68° | 0.94
- 4: C1-N2-C4-C5 -176°; C4-C5-N6-H20 178°; N7-C8-N9-H23 68° | 1.11